**Calculated conformers (gas phase, atoms numbered as in the SMILES, hydrogens last, ±0.4 kJ/mol)**

NCC/N=C/c1cccs1

conformer: shape | energy above the lowest (kJ/mol)
- 1: H11-N1-C2-C3 69°; N1-C2-C3-N4 -63°; C2-C3-N4-C5 117°; N4-C5-C6-C7 178° | 0.0
- 2: H11-N1-C2-C3 -51°; N1-C2-C3-N4 62°; C2-C3-N4-C5 123°; N4-C5-C6-C7 180° | 3.0
- 3: H11-N1-C2-C3 -175°; N1-C2-C3-N4 -63°; C2-C3-N4-C5 117°; N4-C5-C6-C7 -1° | 6.6
- 4: H11-N1-C2-C3 -71°; N1-C2-C3-N4 176°; C2-C3-N4-C5 122°; N4-C5-C6-C7 -180° | 7.0

NC/N=C/B(O)O

- 1: H8-N1-C2-N3 -59°; N1-C2-N3-C4 126°; N3-C4-B5-O6 -179°; C4-B5-O6-H13 180°; C4-B5-O7-H14 -1°; hydrogen bond O7-H···N3 2.29 Å | 0.0
- 2: H8-N1-C2-N3 -60°; N1-C2-N3-C4 127°; N3-C4-B5-O6 -179°; C4-B5-O6-H13 0°; C4-B5-O7-H14 0°; hydrogen bond O7-H···N3 2.28 Å | 11.4
- 3: H8-N1-C2-N3 -167°; N1-C2-N3-C4 -127°; N3-C4-B5-O6 -1°; C4-B5-O6-H13 0°; C4-B5-O7-H14 -180°; hydrogen bond O6-H···N3 2.27 Å | 12.2
- 4: H8-N1-C2-N3 -172°; N1-C2-N3-C4 -124°; N3-C4-B5-O6 2°; C4-B5-O6-H13 -179°; C4-B5-O7-H14 180° | 43.7

NC/N=C\B(O)O

- 1: H8-N1-C2-N3 167°; N1-C2-N3-C4 74°; N3-C4-B5-O6 -35°; C4-B5-O6-H13 1°; C4-B5-O7-H14 178°; hydrogen bond O6-H···N1 1.81 Å | 0.0
- 2: H8-N1-C2-N3 166°; N1-C2-N3-C4 75°; N3-C4-B5-O6 -37°; C4-B5-O6-H13 1°; C4-B5-O7-H14 -2°; hydrogen bond O6-H···N1 1.83 Å | 10.6
- 3: H8-N1-C2-N3 -53°; N1-C2-N3-C4 -97°; N3-C4-B5-O6 43°; C4-B5-O6-H13 177°; C4-B5-O7-H14 4° | 20.7

NC/N=C/CC(=O)O

- 1: H9-N1-C2-N3 -57°; N1-C2-N3-C4 -123°; N3-C4-C5-C6 -127°; C4-C5-C6-O7 -2°; C5-C6-O8-H16 -180° | 0.0
- 2: H9-N1-C2-N3 -60°; N1-C2-N3-C4 -179°; N3-C4-C5-C6 0°; C4-C5-C6-O7 180°; C5-C6-O8-H16 1°; hydrogen bond O8-H···N3 1.73 Å | 2.4
- 3: H9-N1-C2-N3 -61°; N1-C2-N3-C4 124°; N3-C4-C5-C6 121°; C4-C5-C6-O7 -141°; C5-C6-O8-H16 179° | 3.8
- 4: H9-N1-C2-N3 177°; N1-C2-N3-C4 -117°; N3-C4-C5-C6 1°; C4-C5-C6-O7 179°; C5-C6-O8-H16 1°; hydrogen bond O8-H···N3 1.73 Å | 5.7

NC/N=C\c1ccc(Cl)cc1

- 1: H12-N1-C2-N3 52°; N1-C2-N3-C4 150°; N3-C4-C5-C6 -147° | 0.0
- 2: H12-N1-C2-N3 -52°; N1-C2-N3-C4 -146°; N3-C4-C5-C6 -39° | 0.1
- 3: H12-N1-C2-N3 -166°; N1-C2-N3-C4 -95°; N3-C4-C5-C6 40° | 5.0
- 4: H12-N1-C2-N3 61°; N1-C2-N3-C4 -114°; N3-C4-C5-C6 -133° | 6.0
- 5: H12-N1-C2-N3 -53°; N1-C2-N3-C4 -145°; N3-C4-C5-C6 143° | 9.3

Nc1ccc(/C=N/CC2CC2)cc1

- 1: H14-N1-C2-C3 -157°; C4-C5-C6-N7 0°; C6-N7-C8-C9 -116°; N7-C8-C9-C10 84° | 0.0
- 2: H14-N1-C2-C3 -158°; C4-C5-C6-N7 1°; C6-N7-C8-C9 -124°; N7-C8-C9-C10 36° | 1.0
- 3: H14-N1-C2-C3 -25°; C4-C5-C6-N7 -179°; C6-N7-C8-C9 -124°; N7-C8-C9-C10 35° | 1.0
- 4: H14-N1-C2-C3 -27°; C4-C5-C6-N7 1°; C6-N7-C8-C9 119°; N7-C8-C9-C10 152° | 1.3